Bonds broken and formed (calculated, gas phase, 298.15 K, bond dissociation enthalpies in kcal/mol, ±0.5 kcal/mol):

OC(S)C1CCC1 + chlorine (ClCl) -> hydrogen chloride (Cl) + OC(S)C1CCC1Cl
Broken: H-C in OC(S)C1CCC1 100.7, Cl-Cl in chlorine (ClCl) 57.8
Formed: H-Cl in hydrogen chloride (Cl) 103.0, C-Cl in OC(S)C1CCC1Cl 88.2
ΔH = 158.5 - 191.2 = -32.7 kcal/mol